# Heats of reaction (calculated, isolated molecules, 298.15 K, ±3 kJ/mol)

reaction: ΔH (kJ/mol) | Gibbs energy of reaction (kJ/mol)
- N#Cc1cnoc1C=O + methylamine, CN ⇌ CN=Cc1oncc1C#N + water, O: -41.5 | -36.5
- N#Cc1cnoc1C=O + water, O ⇌ NC(=O)c1cnoc1C=O: -104.8 | -54.7
- CSC=C(C)CC(C)=O + hydrogen, [H][H] ⇌ CSC=C(C)CC(C)O: -59.9 | -23.1
- CSC=C(C)CC(C)=O + water, O ⇌ CSC=C(C)CC(C)(O)O: -25.0 | 26.6
- C=CC(NC=CC1CO1)c1ccncc1 + bromine, BrBr ⇌ C=CC(NC(Br)C(Br)C1CO1)c1ccncc1: -116.5 | -64.9
- C=CC(NC=CC1CO1)c1ccncc1 + hydrogen, [H][H] ⇌ CCC(NC=CC1CO1)c1ccncc1: -130.3 | -94.0
- NCc1cc(N)[nH]n1 + nitric acid, O[N+](=O)[O-] ⇌ NCc1n[nH]c(N)c1[N+](=O)[O-] + water, O: -145.4 | -136.0
- NCc1cc(N)[nH]n1 + chlorine, ClCl ⇌ Nc1cc(C(N)Cl)n[nH]1 + hydrogen chloride, Cl: -144.5 | -140.7
- CC(=O)Nc1cccc(CC(F)(F)F)c1 + methane, C ⇌ CCc1cccc(NC(C)=O)c1 + fluoroform, FC(F)F: 38.1 | 29.1
- CC(=O)Nc1cccc(CC(F)(F)F)c1 + chlorine, ClCl ⇌ CC(=O)Nc1cccc(CC(F)(F)F)c1Cl + hydrogen chloride, Cl: -122.5 | -118.9
- C#Cc1cccc(OC(C)=O)c1Br + hydrogen, [H][H] ⇌ C=Cc1cccc(OC(C)=O)c1Br: -173.3 | -135.8
- C#Cc1cccc(OC(C)=O)c1Br + water, O ⇌ C#Cc1cccc(O)c1Br + acetic acid, CC(=O)O: -20.3 | -25.5
- COC(O)Cc1ccc(C#N)cc1 ⇌ COC(=O)Cc1ccc(C#N)cc1 + hydrogen, [H][H]: 15.0 | -22.3
- COC(O)Cc1ccc(C#N)cc1 + nitric acid, O[N+](=O)[O-] ⇌ COC(O)Cc1ccc(C#N)cc1[N+](=O)[O-] + water, O: -107.6 | -98.9
- CCCc1cccc(C(F)(F)F)c1 + chlorine, ClCl ⇌ CCCc1cccc(C(F)(F)F)c1Cl + hydrogen chloride, Cl: -110.5 | -106.0
- CCCc1cccc(C(F)(F)F)c1 + chlorine, ClCl ⇌ FC(F)(F)c1cccc(CCCCl)c1 + hydrogen chloride, Cl: -123.6 | -117.9